**Computed conformers of CO[C@]1(C)CC[C@H](NO)CCS1 (gas phase, atoms numbered as in the SMILES, hydrogens last, machine-learned potential, ±0.4 kJ/mol)**

conformer,shape,energy above the lowest (kJ/mol)
1,C1-O2-C3-C4 -53°; C6-C7-N8-O9 -57°; C7-N8-O9-H25 -123°,0.0
2,C1-O2-C3-C4 -58°; C6-C7-N8-O9 56°; C7-N8-O9-H25 124°,0.3
3,C1-O2-C3-C4 -53°; C6-C7-N8-O9 69°; C7-N8-O9-H25 -125°,0.7
4,C1-O2-C3-C4 171°; C6-C7-N8-O9 57°; C7-N8-O9-H25 125°,0.7
5,C1-O2-C3-C4 -179°; C6-C7-N8-O9 72°; C7-N8-O9-H25 -126°,2.4